**Molecules in contact, calculated (gas phase, best geometry found, against the relaxed molecules far apart, machine-learned potential, ±0.4 kJ/mol)**

pair	energy gained on contact (kJ/mol)	closest contact
CC(=O)C(O)O with CC	8.0	H···H 2.12 Å
Br with CF	13.7	H···F 2.02 Å
CC/C=C/CBr with C#C	13.8	Br···H 2.92 Å
C1CCOC1 with Clc1ccccc1	20.0	H···H 2.79 Å
CO[C@@H]1C[C@@H]1Br with CSC	20.6	O···H 2.48 Å
[SiH3][C@@H]1COCO1 with CN(C)C	21.1	H···H 2.34 Å
CO[C@@H]1CS1 with Oc1ccccc1	34.2	O···H 1.85 Å
O=c1cccc[nH]1 with OCCO	45.3	H···O 1.84 Å